## Calculated conformers (gas phase, atoms numbered as in the SMILES, hydrogens last, machine-learned potential, ±0.4 kJ/mol)

### C1CCC[C@H]2OCNC[C@@H]2CC1

conformer	shape	relative energy (kJ/mol)
1	C4 on C5 equatorial; C11 on C10 equatorial	0.00
2	differs in other angles	11.18
3	differs in other angles	22.84
4	differs in other angles	24.31
5	differs in other angles	26.43

### CN(C)c1cc(C(C)(C)C)ccc1[N+](=O)[O-]

conformer	shape	relative energy (kJ/mol)
1	C1-N2-C4-C5 142°; C5-C6-C7-C8 -123°; C12-C13-N14-O15 -39°	0.00
2	C1-N2-C4-C5 93°; C5-C6-C7-C8 -59°; C12-C13-N14-O15 42°	5.66
3	C1-N2-C4-C5 34°; C5-C6-C7-C8 -118°; C12-C13-N14-O15 136°	5.71

### Oc1ccc(F)c([C@H](O)c2cncnc2)c1

conformer	shape	relative energy (kJ/mol)
1	H17-O1-C2-C3 180°; C5-C7-C8-O9 -167°; C7-C8-O9-H21 -177°; C7-C8-C10-C11 -112°	0.00
2	H17-O1-C2-C3 -178°; C5-C7-C8-O9 -143°; C7-C8-O9-H21 61°; C7-C8-C10-C11 -68°	1.30
3	H17-O1-C2-C3 -1°; C5-C7-C8-O9 -166°; C7-C8-O9-H21 -175°; C7-C8-C10-C11 -114°	1.47
4	H17-O1-C2-C3 -179°; C5-C7-C8-O9 57°; C7-C8-O9-H21 -61°; C7-C8-C10-C11 156°	2.76

### NCc1cnc(N)o1

conformer	shape	relative energy (kJ/mol)
1	H9-N1-C2-C3 -62°; N1-C2-C3-C4 -114°; N5-C6-N7-H14 -151°	0.00
2	H9-N1-C2-C3 63°; N1-C2-C3-C4 -115°; N5-C6-N7-H14 -21°	5.15
3	H9-N1-C2-C3 69°; N1-C2-C3-C4 12°; N5-C6-N7-H14 -150°	5.80
4	H9-N1-C2-C3 -176°; N1-C2-C3-C4 -115°; N5-C6-N7-H14 20°	5.87

### C[C@H](Nc1oc(O)c(O)c1OCNc1csnn1)c1ccco1

conformer	shape	relative energy (kJ/mol)
1	C1-C2-N3-C4 178°; C2-N3-C4-O5 -56°; O5-C6-O7-H29 61°; C6-C8-O9-H30 -4°; C8-C10-O11-C12 -162°	0.00
2	C1-C2-N3-C4 -73°; C2-N3-C4-O5 -82°; O5-C6-O7-H29 53°; C6-C8-O9-H30 1°; C8-C10-O11-C12 -46°	6.98
3	C1-C2-N3-C4 -33°; C2-N3-C4-O5 -67°; O5-C6-O7-H29 -178°; C6-C8-O9-H30 177°; C8-C10-O11-C12 -154°	9.35
4	C1-C2-N3-C4 165°; C2-N3-C4-O5 -80°; O5-C6-O7-H29 -178°; C6-C8-O9-H30 167°; C8-C10-O11-C12 -156°	11.51
5	C1-C2-N3-C4 -69°; C2-N3-C4-O5 69°; O5-C6-O7-H29 64°; C6-C8-O9-H30 -5°; C8-C10-O11-C12 -5°	14.04

### C[Si](C)(C)[C@H](CN)Cc1ccc(N)cc1

conformer	shape	relative energy (kJ/mol)
1	C1-Si2-C5-C6 86°; Si2-C5-C6-N7 -60°; C5-C6-N7-H28 175°; Si2-C5-C8-C9 -63°; C5-C8-C9-C10 -63°	0.00
2	C1-Si2-C5-C6 175°; Si2-C5-C6-N7 175°; C5-C6-N7-H28 -177°; Si2-C5-C8-C9 64°; C5-C8-C9-C10 -103°	2.67
3	C1-Si2-C5-C6 83°; Si2-C5-C6-N7 -66°; C5-C6-N7-H28 71°; Si2-C5-C8-C9 -168°; C5-C8-C9-C10 82°	3.26
4	C1-Si2-C5-C6 78°; Si2-C5-C6-N7 172°; C5-C6-N7-H28 174°; Si2-C5-C8-C9 -60°; C5-C8-C9-C10 -63°	3.94
5	C1-Si2-C5-C6 84°; Si2-C5-C6-N7 -64°; C5-C6-N7-H28 76°; Si2-C5-C8-C9 -59°; C5-C8-C9-C10 -63°	4.13